Calculated electron affinities of radicals (isolated molecules, 298.15 K, from a machine-learned potential, ±2 kJ/mol)

radical	anion	electron affinity (kJ/mol)
CC[N]CC(C)C	CC[N-]CC(C)C	80
[CH2]C(=O)OCC1CO1	[CH2-]C(=O)OCC1CO1	190
CN(C[NH])c1nnns1	CN(C[NH-])c1nnns1	233
C=CC[N]C(=O)NCO	C=CC[N-]C(=O)NCO	272
C=CCNC(=O)[N]CO	C=CCNC(=O)[N-]CO	272
C=CCNC(=O)NC[O]	C=CCNC(=O)NC[O-]	278